# Geometry and vibrations (computed, isolated molecules, Å, at the energy minimum)

## O=S(=O)(Nc1ccccc1)[C@H]1CO[C@@H]2OCOC[C@@H]2C1, C13H17NO5S

Frequencies (harmonic, cm-1): 24, 25, 39, 74, 121, 136, 144, 176, 191, 232, 271, 284, 299, 316, 331, 356, 389, 414, 424, 460, 462, 510, 521, 530, 550, 571, 624, 626, 646, 673, 691, 708, 767, 823, 849, 866, 878, 895, 914, 918, 932, 954, 984, 988, 998, 1008, 1018, 1030, 1049, 1051, 1088, 1106, 1107, 1126, 1136, 1158, 1174, 1190, 1202, 1205, 1223, 1248, 1252, 1256, 1277, 1295, 1305, 1318, 1333, 1341, 1349, 1364, 1379, 1388, 1393, 1396, 1418, 1433, 1440, 1447, 1497, 1503, 1509, 1515, 1528, 1534, 1641, 1652, 3008, 3010, 3024, 3026, 3035, 3066, 3071, 3088, 3108, 3141, 3166, 3169, 3191, 3200, 3213, 3224, 3581
Zero-point energy: 189.8 kcal/mol
Entropy at 298.15 K (vibrations below 60 cm^-1 counted as 60): 546.3 J/(mol K)
Rotational constants (GHz): 0.459, 0.235, 0.181

37
C13H17NO5S
O 0.498 0.813 -3.453
S 1.187 0.342 -2.294
O 2.574 0.609 -2.099
N 0.962 -1.288 -2.306
C 1.233 -2.109 -1.181
C 0.286 -3.060 -0.804
C 0.534 -3.899 0.274
C 1.716 -3.780 0.996
C 2.654 -2.826 0.618
C 2.429 -1.995 -0.473
C 0.343 0.913 -0.834
C 0.542 2.421 -0.692
O -0.097 2.872 0.486
C -1.503 2.711 0.419
O -2.057 3.282 1.560
C -1.758 2.553 2.733
O -2.243 1.245 2.678
C -1.603 0.541 1.626
C -1.878 1.234 0.298
C -1.145 0.585 -0.875
H 0.122 -1.523 -2.815
H -0.639 -3.145 -1.360
H -0.203 -4.639 0.553
H 1.907 -4.429 1.838
H 3.581 -2.734 1.166
H 3.167 -1.271 -0.782
H 0.847 0.410 -0.006
H 0.130 2.932 -1.570
H 1.594 2.672 -0.598
H -1.890 3.282 -0.431
H -0.675 2.547 2.888
H -2.270 3.060 3.542
H -2.009 -0.469 1.625
H -0.527 0.484 1.826
H -2.954 1.192 0.120
H -1.554 0.960 -1.816
H -1.303 -0.496 -0.854

## O=S(=O)(Nc1ccccc1)C1COOC1, C9H11NO4S

Frequencies (harmonic, cm-1): 32, 57, 68, 85, 136, 185, 200, 257, 290, 316, 342, 356, 416, 432, 443, 502, 512, 553, 623, 628, 655, 705, 728, 756, 777, 826, 831, 848, 923, 939, 953, 979, 986, 1002, 1007, 1021, 1046, 1050, 1076, 1096, 1104, 1174, 1184, 1200, 1237, 1242, 1248, 1268, 1298, 1310, 1349, 1352, 1384, 1392, 1441, 1501, 1505, 1508, 1534, 1641, 1650, 3055, 3064, 3106, 3142, 3147, 3186, 3192, 3202, 3213, 3233, 3598
Zero-point energy: 126.2 kcal/mol
Entropy at 298.15 K (vibrations below 60 cm^-1 counted as 60): 477.2 J/(mol K)
Rotational constants (GHz): 0.870, 0.468, 0.358

26
C9H11NO4S
O 1.521 0.642 2.953
S 1.162 -0.125 1.805
O 1.216 -1.549 1.795
N -0.367 0.322 1.446
C -1.202 -0.283 0.464
C -1.784 0.520 -0.514
C -2.635 -0.045 -1.455
C -2.888 -1.412 -1.437
C -2.300 -2.208 -0.459
C -1.469 -1.649 0.504
C 2.221 0.432 0.483
C 2.272 1.962 0.372
O 2.156 2.225 -1.019
O 1.176 1.233 -1.436
C 1.745 0.040 -0.919
H -0.540 1.297 1.640
H -1.550 1.575 -0.549
H -3.084 0.582 -2.211
H -3.541 -1.853 -2.176
H -2.500 -3.269 -0.432
H -1.024 -2.257 1.276
H 3.186 -0.006 0.726
H 1.456 2.434 0.921
H 3.220 2.383 0.692
H 2.589 -0.273 -1.534
H 0.964 -0.717 -0.934

## O=S(=O)(Nc1ccccc1)[C@H]1NN[C@@]2(Br)CCC[C@@H]12, C12H16BrN3O2S

Frequencies (harmonic, cm-1): 21, 30, 36, 46, 108, 125, 140, 162, 180, 206, 254, 276, 285, 311, 331, 359, 377, 414, 417, 466, 495, 530, 541, 555, 603, 625, 626, 671, 701, 710, 735, 768, 794, 836, 849, 852, 863, 886, 914, 918, 932, 937, 944, 947, 987, 1007, 1015, 1019, 1050, 1052, 1074, 1100, 1103, 1130, 1142, 1174, 1178, 1192, 1195, 1199, 1219, 1245, 1250, 1286, 1296, 1303, 1317, 1326, 1341, 1349, 1352, 1379, 1391, 1427, 1444, 1485, 1501, 1507, 1514, 1518, 1533, 1642, 1650, 3037, 3049, 3050, 3063, 3112, 3116, 3130, 3133, 3178, 3190, 3200, 3211, 3225, 3478, 3522, 3562
Zero-point energy: 177.2 kcal/mol
Entropy at 298.15 K (vibrations below 60 cm^-1 counted as 60): 553.5 J/(mol K)
Rotational constants (GHz): 0.438, 0.186, 0.150

35
C12H16BrN3O2S
O -0.380 1.440 -2.010
S 0.733 0.759 -1.442
O 2.033 1.350 -1.388
N 0.940 -0.663 -2.237
C -0.117 -1.618 -2.291
C 0.070 -2.873 -1.715
C -0.941 -3.824 -1.789
C -2.145 -3.516 -2.412
C -2.327 -2.257 -2.975
C -1.314 -1.307 -2.930
C 0.265 0.277 0.209
N 1.408 -0.341 0.890
N 1.058 -0.339 2.279
C 0.242 0.865 2.514
Br -1.261 0.370 3.663
C 1.031 2.017 3.137
C 0.485 3.260 2.446
C 0.370 2.790 0.996
C -0.245 1.389 1.125
H 1.837 -1.058 -1.988
H 0.999 -3.095 -1.207
H -0.789 -4.799 -1.349
H -2.933 -4.253 -2.462
H -3.259 -2.015 -3.466
H -1.441 -0.333 -3.377
H -0.510 -0.482 0.074
H 2.214 0.269 0.786
H 0.494 -1.165 2.434
H 2.076 1.870 2.852
H 0.974 2.022 4.221
H 1.132 4.128 2.561
H -0.499 3.513 2.845
H -0.234 3.435 0.362
H 1.367 2.735 0.556
H -1.329 1.450 1.089

## O=S(=O)(Nc1ccccc1)[C@H]1c2cn[nH]c2C[C@H]1Cl, C12H12ClN3O2S

Frequencies (harmonic, cm-1): 22, 33, 52, 83, 88, 135, 149, 184, 205, 246, 273, 286, 301, 337, 355, 372, 415, 458, 483, 506, 516, 551, 570, 620, 626, 666, 677, 690, 709, 716, 748, 767, 796, 842, 850, 868, 881, 914, 930, 937, 979, 987, 996, 1006, 1019, 1051, 1067, 1091, 1105, 1151, 1173, 1174, 1194, 1201, 1202, 1235, 1248, 1249, 1275, 1303, 1304, 1342, 1350, 1350, 1395, 1411, 1443, 1461, 1490, 1510, 1533, 1559, 1608, 1641, 1650, 3070, 3085, 3104, 3128, 3180, 3189, 3199, 3211, 3231, 3268, 3556, 3687
Zero-point energy: 148.0 kcal/mol
Entropy at 298.15 K (vibrations below 60 cm^-1 counted as 60): 533.3 J/(mol K)
Rotational constants (GHz): 0.568, 0.235, 0.202

31
C12H12ClN3O2S
O 0.631 1.971 1.740
S 0.381 0.620 1.356
O -0.181 -0.325 2.260
N 1.823 0.024 0.841
C 1.917 -1.264 0.241
C 2.469 -1.377 -1.034
C 2.607 -2.628 -1.622
C 2.176 -3.767 -0.952
C 1.622 -3.647 0.318
C 1.500 -2.403 0.927
C -0.710 0.631 -0.080
C -2.082 0.994 0.390
C -3.204 0.523 1.098
N -4.107 1.489 1.231
N -3.564 2.576 0.627
C -2.351 2.310 0.118
C -1.251 3.020 -0.596
C -0.479 1.781 -1.100
Cl 1.213 2.163 -1.521
H 2.325 0.748 0.342
H 2.784 -0.486 -1.562
H 3.042 -2.708 -2.608
H 2.275 -4.739 -1.412
H 1.295 -4.528 0.851
H 1.088 -2.307 1.919
H -0.608 -0.352 -0.539
H -3.398 -0.448 1.518
H -4.085 3.433 0.619
H -0.635 3.602 0.089
H -1.564 3.648 -1.426
H -0.927 1.445 -2.032

## O=S(=O)(Nc1ccccc1)[C@H]1c2cn[nH]c2C[C@@H]1Cl, C12H12ClN3O2S

Frequencies (harmonic, cm-1): 31, 45, 68, 75, 84, 139, 140, 192, 206, 246, 272, 282, 310, 344, 358, 366, 416, 483, 506, 518, 523, 545, 587, 622, 624, 640, 672, 679, 707, 724, 742, 768, 806, 832, 854, 871, 885, 924, 936, 943, 978, 982, 990, 1008, 1018, 1040, 1050, 1091, 1106, 1139, 1174, 1176, 1190, 1200, 1201, 1230, 1238, 1260, 1276, 1298, 1308, 1314, 1349, 1351, 1395, 1412, 1444, 1459, 1486, 1511, 1533, 1558, 1616, 1640, 1650, 3059, 3087, 3119, 3147, 3168, 3189, 3197, 3211, 3225, 3260, 3567, 3683
Zero-point energy: 148.0 kcal/mol
Entropy at 298.15 K (vibrations below 60 cm^-1 counted as 60): 531.5 J/(mol K)
Rotational constants (GHz): 0.388, 0.315, 0.290

31
C12H12ClN3O2S
O 0.979 -2.496 -2.459
S 1.185 -1.226 -1.844
O 2.277 -0.383 -2.205
N 1.296 -1.562 -0.237
C 1.334 -0.561 0.766
C 0.470 -0.677 1.854
C 0.499 0.273 2.867
C 1.372 1.354 2.790
C 2.234 1.461 1.703
C 2.233 0.502 0.696
C -0.338 -0.292 -2.106
C -1.457 -0.793 -1.263
C -2.239 -1.929 -0.972
N -3.058 -1.678 0.048
N -2.796 -0.398 0.410
C -1.843 0.156 -0.357
C -1.084 1.436 -0.427
C -0.249 1.214 -1.716
Cl -0.936 2.185 -3.056
H 0.704 -2.350 -0.013
H -0.231 -1.501 1.896
H -0.169 0.172 3.711
H 1.389 2.097 3.573
H 2.927 2.288 1.642
H 2.917 0.569 -0.136
H -0.478 -0.402 -3.182
H -2.256 -2.897 -1.441
H -3.325 0.009 1.159
H -0.429 1.563 0.438
H -1.707 2.322 -0.523
H 0.779 1.544 -1.615

## O=S(=O)(Nc1ccccc1)c1c2cnccc2cc2ccncc12, C18H13N3O2S

Frequencies (harmonic, cm-1): 14, 23, 33, 62, 98, 109, 132, 173, 200, 220, 232, 266, 279, 301, 304, 341, 369, 399, 409, 414, 417, 472, 507, 510, 525, 555, 557, 570, 614, 625, 626, 647, 656, 663, 707, 717, 767, 768, 791, 816, 831, 834, 849, 849, 856, 905, 915, 930, 932, 955, 961, 972, 987, 994, 998, 1007, 1019, 1050, 1060, 1061, 1104, 1158, 1170, 1174, 1196, 1202, 1212, 1250, 1255, 1279, 1299, 1305, 1307, 1345, 1349, 1391, 1399, 1422, 1425, 1445, 1452, 1481, 1507, 1509, 1525, 1533, 1583, 1609, 1642, 1651, 1654, 1658, 3169, 3176, 3185, 3186, 3189, 3199, 3202, 3204, 3205, 3211, 3224, 3261, 3567
Zero-point energy: 174.9 kcal/mol
Entropy at 298.15 K (vibrations below 60 cm^-1 counted as 60): 571.8 J/(mol K)
Rotational constants (GHz): 0.265, 0.247, 0.212

37
C18H13N3O2S
O -1.357 -2.884 0.804
S -1.944 -1.597 0.661
O -3.216 -1.316 1.236
N -2.111 -1.316 -0.955
C -0.953 -1.160 -1.770
C -0.787 0.022 -2.489
C 0.330 0.188 -3.298
C 1.294 -0.811 -3.371
C 1.125 -1.985 -2.644
C -0.001 -2.173 -1.851
C -0.763 -0.342 1.167
C -1.107 1.004 0.897
C -2.413 1.450 0.491
N -2.711 2.680 0.165
C -1.723 3.624 0.231
C -0.463 3.351 0.659
C -0.114 2.019 1.015
C 1.167 1.690 1.446
C 1.488 0.384 1.792
C 2.789 0.049 2.263
C 3.070 -1.235 2.599
N 2.148 -2.245 2.535
C 0.953 -1.973 2.089
C 0.520 -0.663 1.659
H -2.823 -0.618 -1.121
H -1.528 0.809 -2.409
H 0.450 1.103 -3.860
H 2.167 -0.679 -3.993
H 1.866 -2.769 -2.702
H -0.147 -3.088 -1.298
H -3.238 0.753 0.491
H -2.014 4.623 -0.063
H 0.282 4.132 0.730
H 1.923 2.462 1.516
H 3.536 0.826 2.352
H 4.049 -1.522 2.956
H 0.255 -2.792 2.069